## Reaction enthalpies from bond strengths (calculated, gas phase, 298.15 K, bond dissociation enthalpies in kJ/mol, machine-learned potential, ±3 kJ/mol)

O=C(Nc1nn[nH]n1)c1nccc2nncnc12 + hydrogen peroxide (OO) -> ONc1nn[nH]n1 + O=C(O)c1nccc2nncnc12
Broken: N-C in O=C(Nc1nn[nH]n1)c1nccc2nncnc12 333.1, O-O in hydrogen peroxide (OO) 209.5
Formed: N-O in ONc1nn[nH]n1 221.5, C-O in O=C(O)c1nccc2nncnc12 420.9
ΔH = 542.6 - 642.4 = -99.8 kJ/mol